Computed torsional energies (gas phase, the rest relaxed at each angle, atoms numbered as in the SMILES, hydrogens last, ±0.1 kcal/mol)

C/[N+]([O-])=C/C=O:

N2-C4-C5-O6 angle (degrees)  energy (kcal/mol)
0                            4.8
30                           6.2
60                           9.4
90                           9.7
120                          5.8
150                          1.7
180                          0.0
210                          1.7
240                          5.8
270                          9.7
300                          9.4
330                          6.2

O=C=CO:

C2-C3-O4-H6 angle (degrees)  energy (kcal/mol)
0                            2.5
30                           2.1
60                           1.1
90                           0.1
120                          0.2
150                          1.6
180                          2.7
210                          1.6
240                          0.2
270                          0.1
300                          1.1
330                          2.1

N#Cc1ccc(CN=C=S)cc1:

C6-C7-N8-C9 angle (degrees)  energy (kcal/mol)
0                            0.1
30                           0.0
60                           0.1
90                           0.1
120                          0.2
150                          0.2
180                          0.1
210                          0.2
240                          0.2
270                          0.1
300                          0.1
330                          0.0

C[Si](C)(C)c1cc[nH]c(=O)c1:

C1-Si2-C5-C6 angle (degrees)  energy (kcal/mol)
0                             0.6
30                            0.4
60                            0.0
90                            0.4
120                           0.6
150                           0.4
180                           0.0
210                           0.4
240                           0.6
270                           0.4
300                           0.0
330                           0.4

FC(F)(F)OCCl:

F1-C2-O5-C6 angle (degrees)  energy (kcal/mol)
0                            2.7
30                           1.2
60                           0.0
90                           1.2
120                          2.7
150                          1.3
180                          0.0
210                          1.3
240                          2.7
270                          1.2
300                          0.0
330                          1.2